Computed enthalpies of homolysis (gas phase, 298.15 K, some bonds left out, ±2 kJ/mol)

**C=CC(CC(C)=O)OC(=O)CCCO**

bond	radicals formed	enthalpy of homolysis (kJ/mol)
C-C	C=C[CH]OC(=O)CCCO + [CH2]C(C)=O	287
C-O	C=C[CH]CC(C)=O + [O]C(=O)CCCO	316
C-H	C=C[C](CC(C)=O)OC(=O)CCCO + hydrogen atom, [H]	342
C-C	[CH2]C(C=C)OC(=O)CCCO + acetyl radical, C[C]=O	351
C-C	C=CC(C[C]=O)OC(=O)CCCO + methyl radical, [CH3]	356
C-C	[CH2]C(=O)OC(C=C)CC(C)=O + [CH2]CO	366
C-C	[CH2]CC(=O)OC(C=C)CC(C)=O + [CH2]O	367
C-H	C=CC(CC(C)=O)OC(=O)CC[CH]O + hydrogen atom, [H]	390
C-H	C=CC([CH]C(C)=O)OC(=O)CCCO + hydrogen atom, [H]	391
C-C	C=CC(CC(C)=O)O[C]=O + [CH2]CCO	393
C-O	[CH2]CCC(=O)OC(C=C)CC(C)=O + hydroxyl radical, [OH]	398
C-H	[CH2]C(=O)CC(C=C)OC(=O)CCCO + hydrogen atom, [H]	399
C-H	C=CC(CC(C)=O)OC(=O)[CH]CCO + hydrogen atom, [H]	400
C-C	vinyl radical, [CH]=C + CC(=O)C[CH]OC(=O)CCCO	410
C-H	C=CC(CC(C)=O)OC(=O)C[CH]CO + hydrogen atom, [H]	415
C-O	C=CC([O])CC(C)=O + O=[C]CCCO	419
O-H	C=CC(CC(C)=O)OC(=O)CCC[O] + hydrogen atom, [H]	439
C-H	C=[C]C(CC(C)=O)OC(=O)CCCO + hydrogen atom, [H]	460
C-H	[CH]=CC(CC(C)=O)OC(=O)CCCO + hydrogen atom, [H]	460

**CC(=O)OOC(=O)CC(F)(F)F**

bond	radicals formed	enthalpy of homolysis (kJ/mol)
O-O	CC([O])=O + [O]C(=O)CC(F)(F)F	150
C-O	CC(=O)O[O] + O=[C]CC(F)(F)F	353
C-O	acetyl radical, C[C]=O + [O]OC(=O)CC(F)(F)F	361
C-C	[CH2]C(=O)OOC(C)=O + F[C](F)F	388
C-H	[CH2]C(=O)OOC(=O)CC(F)(F)F + hydrogen atom, [H]	416
C-H	CC(=O)OOC(=O)[CH]C(F)(F)F + hydrogen atom, [H]	422
C-F	CC(=O)OOC(=O)C[C](F)F + fluorine atom, [F]	529

**CS(=O)(=O)COS(=O)(=O)c1ccccc1**

bond	radicals formed	enthalpy of homolysis (kJ/mol)
C-S	C[S](=O)=O + [CH2]OS(=O)(=O)c1ccccc1	282
C-S	methyl radical, [CH3] + O=[S](=O)COS(=O)(=O)c1ccccc1	304
O-S	CS(=O)(=O)C[O] + O=[S](=O)c1ccccc1	331
C-O	[CH2]S(C)(=O)=O + [O]S(=O)(=O)c1ccccc1	360
C-S	CS(=O)(=O)CO[S](=O)=O + phenyl radical, [c]1ccccc1	371
C-H	CS(=O)(=O)[CH]OS(=O)(=O)c1ccccc1 + hydrogen atom, [H]	412
C-H	[CH2]S(=O)(=O)COS(=O)(=O)c1ccccc1 + hydrogen atom, [H]	439
C-H	CS(=O)(=O)COS(=O)(=O)c1cc[c]cc1 + hydrogen atom, [H]	473
C-H	CS(=O)(=O)COS(=O)(=O)c1c[c]ccc1 + hydrogen atom, [H]	475
C-H	CS(=O)(=O)COS(=O)(=O)c1[c]cccc1 + hydrogen atom, [H]	479

**CC(=O)NC=C(O)Cc1ccc(F)cc1**

bond	radicals formed	enthalpy of homolysis (kJ/mol)
O-H	CC(=O)NC=C([O])Cc1ccc(F)cc1 + hydrogen atom, [H]	314
C-N	acetyl radical, C[C]=O + [NH]C=C(O)Cc1ccc(F)cc1	315
C-H	CC(=O)NC=C(O)[CH]c1ccc(F)cc1 + hydrogen atom, [H]	347
N-H	CC(=O)[N]C=C(O)Cc1ccc(F)cc1 + hydrogen atom, [H]	361
C-C	[CH2]C(O)=CNC(C)=O + Fc1cc[c]cc1	373
C-C	CC(=O)NC=[C]O + [CH2]c1ccc(F)cc1	376
C-C	methyl radical, [CH3] + O=[C]NC=C(O)Cc1ccc(F)cc1	382
C-H	[CH2]C(=O)NC=C(O)Cc1ccc(F)cc1 + hydrogen atom, [H]	408
C-H	CC(=O)N[C]=C(O)Cc1ccc(F)cc1 + hydrogen atom, [H]	466
C-O	CC(=O)NC=[C]Cc1ccc(F)cc1 + hydroxyl radical, [OH]	472
C-H	CC(=O)NC=C(O)Cc1[c]cc(F)cc1 + hydrogen atom, [H]	473
C-N	CC([NH])=O + [CH]=C(O)Cc1ccc(F)cc1	475
C-H	CC(=O)NC=C(O)Cc1c[c]c(F)cc1 + hydrogen atom, [H]	481
C-F	CC(=O)NC=C(O)Cc1cc[c]cc1 + fluorine atom, [F]	529

**CN(C)c1ccc(F)[nH]1**

bond	radicals formed	enthalpy of homolysis (kJ/mol)
C-N	methyl radical, [CH3] + C[N]c1ccc(F)[nH]1	247
N-H	CN(C)C1=CC=C(F)[N]1 + hydrogen atom, [H]	285
C-H	[CH2]N(C)c1ccc(F)[nH]1 + hydrogen atom, [H]	383
C-N	C[N]C + Fc1cc[c][nH]1	424
C-H	CN(C)c1[c]cc(F)[nH]1 + hydrogen atom, [H]	500
C-H	CN(C)c1c[c]c(F)[nH]1 + hydrogen atom, [H]	505
C-F	CN(C)c1cc[c][nH]1 + fluorine atom, [F]	536

**CC(C)COC(=O)c1ccccc1**

bond	radicals formed	enthalpy of homolysis (kJ/mol)
C-C	isopropyl radical, C[CH]C + [CH2]OC(=O)c1ccccc1	369
C-C	methyl radical, [CH3] + C[CH]COC(=O)c1ccccc1	373
C-O	[CH2]C(C)C + [O]C(=O)c1ccccc1	377
C-H	C[C](C)COC(=O)c1ccccc1 + hydrogen atom, [H]	406
C-H	CC(C)[CH]OC(=O)c1ccccc1 + hydrogen atom, [H]	410
C-O	CC(C)C[O] + O=[C]c1ccccc1	420
C-H	[CH2]C(C)COC(=O)c1ccccc1 + hydrogen atom, [H]	426
C-C	CC(C)CO[C]=O + phenyl radical, [c]1ccccc1	449
C-H	CC(C)COC(=O)c1cc[c]cc1 + hydrogen atom, [H]	472
C-H	CC(C)COC(=O)c1c[c]ccc1 + hydrogen atom, [H]	472
C-H	CC(C)COC(=O)c1[c]cccc1 + hydrogen atom, [H]	475

**CC(=O)c1cccc(C(=O)CN(C)C)c1**

bond	radicals formed	enthalpy of homolysis (kJ/mol)
C-N	[CH2]C(=O)c1cccc(C(C)=O)c1 + C[N]C	306
C-C	CC(=O)c1cccc([C]=O)c1 + [CH2]N(C)C	316
C-H	CC(=O)c1cccc(C(=O)[CH]N(C)C)c1 + hydrogen atom, [H]	320
C-N	C[N]CC(=O)c1cccc(C(C)=O)c1 + methyl radical, [CH3]	331
C-C	methyl radical, [CH3] + CN(C)CC(=O)c1cccc([C]=O)c1	357
C-H	[CH2]N(C)CC(=O)c1cccc(C(C)=O)c1 + hydrogen atom, [H]	388
C-C	CC(=O)c1c[c]ccc1 + CN(C)C[C]=O	404
C-H	[CH2]C(=O)c1cccc(C(=O)CN(C)C)c1 + hydrogen atom, [H]	404
C-C	acetyl radical, C[C]=O + CN(C)CC(=O)c1c[c]ccc1	411
C-H	CC(=O)c1[c]c(C(=O)CN(C)C)ccc1 + hydrogen atom, [H]	461
C-H	CC(=O)c1cc[c]c(C(=O)CN(C)C)c1 + hydrogen atom, [H]	468
C-H	CC(=O)c1c[c]cc(C(=O)CN(C)C)c1 + hydrogen atom, [H]	472
C-H	CC(=O)c1[c]ccc(C(=O)CN(C)C)c1 + hydrogen atom, [H]	474

**COC1C=C(c2ccc([N+](=O)[O-])cc2)C1**

bond	radicals formed	enthalpy of homolysis (kJ/mol)
C-O	methoxy radical, C[O] + O=[N+]([O-])c1ccc(C2=C[CH]C2)cc1	303
C-H	CO[C]1C=C(c2ccc([N+](=O)[O-])cc2)C1 + hydrogen atom, [H]	334
C-O	methyl radical, [CH3] + [O]C1C=C(c2ccc([N+](=O)[O-])cc2)C1	349
C-H	COC1[CH]C(c2ccc([N+](=O)[O-])cc2)=C1 + hydrogen atom, [H]	389
C-H	[CH2]OC1C=C(c2ccc([N+](=O)[O-])cc2)C1 + hydrogen atom, [H]	404
C-H	COC1[C]=C(c2ccc([N+](=O)[O-])cc2)C1 + hydrogen atom, [H]	468
C-H	COC1C=C(c2[c]cc([N+](=O)[O-])cc2)C1 + hydrogen atom, [H]	477
C-H	COC1C=C(c2c[c]c([N+](=O)[O-])cc2)C1 + hydrogen atom, [H]	483
C-C	COC1C=[C]C1 + O=[N+]([O-])c1cc[c]cc1	507